## Electron affinities of radicals, calculated (gas phase, 298.15 K, from a machine-learned potential, ±0.5 kcal/mol)

radical,anion,electron affinity (kcal/mol)
[NH]c1ccc(C(N)=O)[nH]1,[NH-]c1ccc(C(N)=O)[nH]1,38.9
N#Cc1ccc([NH])[nH]1,N#Cc1ccc([NH-])[nH]1,43.7
NC(=O)C1=CC=C(N)[N]1,NC(=O)c1ccc(N)[n-]1,48.8
N#Cc1ccc([O])[nH]1,N#Cc1ccc([O-])[nH]1,55.0
NC(=O)c1ccc([S])[nH]1,NC(=O)c1ccc([S-])[nH]1,55.3
N#CC1=CC=C(N)[N]1,N#Cc1ccc(N)[n-]1,55.4
NC(=O)C1=CC=C(S)[N]1,NC(=O)c1ccc(S)[n-]1,62.7
NC(=O)C1=CC=C(Oc2ccccc2)[N]1,NC(=O)c1ccc(Oc2ccccc2)[n-]1,62.7
N#CC1=CC=C(O)[N]1,N#Cc1ccc(O)[n-]1,63.3
[NH]C(=O)c1ccc(N)[nH]1,[NH-]C(=O)c1ccc(N)[nH]1,65.0
N#CC1=CC=C(C2CC2)[N]1,N#Cc1ccc(C2CC2)[n-]1,65.8
N#Cc1ccc(C2=CC=C(C3CO3)[N]2)cc1,N#Cc1ccc(-c2ccc(C3CO3)[n-]2)cc1,66.9
N#CC1=CC=C(Cc2ccccc2)[N]1,N#Cc1ccc(Cc2ccccc2)[n-]1,71.0
[NH]C(=O)c1ccc(Oc2ccccc2)[nH]1,[NH-]C(=O)c1ccc(Oc2ccccc2)[nH]1,71.7
[NH]C(=O)c1ccc(C(=O)O)[nH]1,[NH-]C(=O)c1ccc(C(=O)O)[nH]1,78.2
NC(=O)C1=CC=C(C(=O)O)[N]1,NC(=O)c1ccc(C(=O)O)[n-]1,78.6
N#Cc1ccc(C2=CC=C(C(F)(F)F)[N]2)cc1,N#Cc1ccc(-c2ccc(C(F)(F)F)[n-]2)cc1,78.8
NC(=O)C1=CC=C(C=O)[N]1,NC(=O)c1ccc(C=O)[n-]1,79.6
[NH]C(=O)c1ccc(C=O)[nH]1,[NH-]C(=O)c1ccc(C=O)[nH]1,79.9
NC(=O)c1ccc(C([O])=O)[nH]1,NC(=O)c1ccc(C(=O)[O-])[nH]1,90.6
N#CC1=CC=C([N+](=O)[O-])[N]1,N#Cc1ccc([N+](=O)[O-])[n-]1,95.5